## Vibrations (computed, gas phase, harmonic)

### CSCOC(=O)OCC(N)=O, C5H9NO4S

Frequencies (harmonic, cm-1): 31, 37, 63, 75, 106, 148, 162, 198, 266, 285, 339, 376, 407, 454, 517, 566, 635, 688, 721, 730, 773, 811, 880, 895, 950, 982, 990, 1020, 1045, 1135, 1152, 1290, 1302, 1307, 1353, 1368, 1402, 1420, 1465, 1479, 1484, 1493, 1630, 1771, 1788, 3052, 3086, 3097, 3144, 3156, 3170, 3185, 3572, 3716
Zero-point energy: 96.0 kcal/mol
Entropy at 298.15 K (vibrations below 60 cm^-1 counted as 60): 467.1 J/(mol K)
Rotational constants (GHz): 1.877, 0.473, 0.437

### CSCOC(=O)OCC=O, C5H8O4S

Frequencies (harmonic, cm-1): 22, 51, 81, 99, 128, 155, 157, 190, 260, 291, 338, 348, 505, 673, 728, 747, 784, 815, 829, 877, 902, 973, 982, 1024, 1034, 1113, 1184, 1264, 1297, 1307, 1356, 1376, 1401, 1411, 1463, 1475, 1486, 1494, 1796, 1812, 2940, 3052, 3063, 3075, 3122, 3142, 3145, 3157
Zero-point energy: 84.2 kcal/mol
Entropy at 298.15 K (vibrations below 60 cm^-1 counted as 60): 448.1 J/(mol K)
Rotational constants (GHz): 2.696, 0.507, 0.476

### CSCOC(=O)OCCCl, C5H9ClO3S

Frequencies (harmonic, cm-1): 27, 44, 67, 82, 97, 150, 165, 189, 243, 312, 373, 405, 474, 563, 684, 711, 721, 772, 805, 864, 894, 952, 981, 984, 1016, 1044, 1090, 1147, 1238, 1283, 1306, 1311, 1347, 1355, 1375, 1430, 1464, 1479, 1487, 1487, 1494, 1802, 3050, 3079, 3095, 3099, 3142, 3150, 3155, 3167, 3170
Zero-point energy: 91.2 kcal/mol
Entropy at 298.15 K (vibrations below 60 cm^-1 counted as 60): 458.9 J/(mol K)
Rotational constants (GHz): 1.526, 0.488, 0.419

### CSCOC(=O)OCOc1ccccc1, C10H12O4S

Frequencies (harmonic, cm-1): 18, 27, 45, 53, 70, 94, 130, 159, 178, 199, 252, 266, 314, 353, 403, 420, 503, 513, 557, 615, 644, 703, 715, 736, 767, 796, 806, 823, 838, 901, 909, 966, 968, 980, 982, 999, 1017, 1032, 1046, 1101, 1110, 1121, 1171, 1192, 1198, 1249, 1264, 1296, 1322, 1349, 1359, 1361, 1378, 1456, 1475, 1486, 1493, 1494, 1511, 1536, 1640, 1652, 1812, 3051, 3074, 3092, 3141, 3143, 3156, 3177, 3186, 3193, 3206, 3213, 3222
Zero-point energy: 132.5 kcal/mol
Entropy at 298.15 K (vibrations below 60 cm^-1 counted as 60): 522.2 J/(mol K)
Rotational constants (GHz): 1.121, 0.208, 0.193